## Bond dissociation enthalpy by substituent (calculated, gas phase, 298.15 K, machine-learned potential, ±0.5 kcal/mol)

substituent: molecule | product | bond dissociation enthalpy (kcal/mol)
hydroxy: OCC(=S)OCBr | OC[C]=S + [O]CBr | 92.0
H: CC(=S)OCBr | C[C]=S + [O]CBr | 91.3
phenoxy: S=C(COc1ccccc1)OCBr | S=[C]COc1ccccc1 + [O]CBr | 90.9
chloromethyl: S=C(CCCl)OCBr | S=[C]CCCl + [O]CBr | 90.4
methylthio: CSCC(=S)OCBr | CSC[C]=S + [O]CBr | 91.6
dimethylamino: CN(C)CC(=S)OCBr | CN(C)C[C]=S + [O]CBr | 89.2

methoxy: COCNC(=O)C(N)[N+](=O)[O-] | COCNC(=O)C([NH])[N+](=O)[O-] + [H] | 103.7
fluoro: NC(C(=O)NCF)[N+](=O)[O-] | [NH]C(C(=O)NCF)[N+](=O)[O-] + [H] | 104.8
carboxy: NC(C(=O)NCC(=O)O)[N+](=O)[O-] | [NH]C(C(=O)NCC(=O)O)[N+](=O)[O-] + [H] | 103.9
carbamoyl: NC(=O)CNC(=O)C(N)[N+](=O)[O-] | [NH]C(C(=O)NCC(N)=O)[N+](=O)[O-] + [H] | 104.8
hydroxymethyl: NC(C(=O)NCCO)[N+](=O)[O-] | [NH]C(C(=O)NCCO)[N+](=O)[O-] + [H] | 105.9
isopropyl: CC(C)CNC(=O)C(N)[N+](=O)[O-] | CC(C)CNC(=O)C([NH])[N+](=O)[O-] + [H] | 106.9
propargyl: C#CCCNC(=O)C(N)[N+](=O)[O-] | C#CCCNC(=O)C([NH])[N+](=O)[O-] + [H] | 104.2
dimethylamino: CN(C)CNC(=O)C(N)[N+](=O)[O-] | CN(C)CNC(=O)C([NH])[N+](=O)[O-] + [H] | 104.4
chloro: NC(C(=O)NCCl)[N+](=O)[O-] | [NH]C(C(=O)NCCl)[N+](=O)[O-] + [H] | 104.7
methylthio: CSCNC(=O)C(N)[N+](=O)[O-] | CSCNC(=O)C([NH])[N+](=O)[O-] + [H] | 103.8
benzyl: NC(C(=O)NCCc1ccccc1)[N+](=O)[O-] | [NH]C(C(=O)NCCc1ccccc1)[N+](=O)[O-] + [H] | 105.2
hydroxy: NC(C(=O)NCO)[N+](=O)[O-] | [NH]C(C(=O)NCO)[N+](=O)[O-] + [H] | 104.9
acetamido: CC(=O)NCNC(=O)C(N)[N+](=O)[O-] | CC(=O)NCNC(=O)C([NH])[N+](=O)[O-] + [H] | 104.1
formyl: NC(C(=O)NCC=O)[N+](=O)[O-] | [NH]C(C(=O)NCC=O)[N+](=O)[O-] + [H] | 103.8
mercapto: NC(C(=O)NCS)[N+](=O)[O-] | [NH]C(C(=O)NCS)[N+](=O)[O-] + [H] | 104.0
ethynyl: C#CCNC(=O)C(N)[N+](=O)[O-] | C#CCNC(=O)C([NH])[N+](=O)[O-] + [H] | 104.9
bromo: NC(C(=O)NCBr)[N+](=O)[O-] | [NH]C(C(=O)NCBr)[N+](=O)[O-] + [H] | 107.0
methylsulfonyl: CS(=O)(=O)CNC(=O)C(N)[N+](=O)[O-] | CS(=O)(=O)CNC(=O)C([NH])[N+](=O)[O-] + [H] | 105.3
nitro: NC(C(=O)NC[N+](=O)[O-])[N+](=O)[O-] | [NH]C(C(=O)NC[N+](=O)[O-])[N+](=O)[O-] + [H] | 106.3
phenyl: NC(C(=O)NCc1ccccc1)[N+](=O)[O-] | [NH]C(C(=O)NCc1ccccc1)[N+](=O)[O-] + [H] | 104.7
cyclopropyl: NC(C(=O)NCC1CC1)[N+](=O)[O-] | [NH]C(C(=O)NCC1CC1)[N+](=O)[O-] + [H] | 104.8
trifluoromethyl: NC(C(=O)NCC(F)(F)F)[N+](=O)[O-] | [NH]C(C(=O)NCC(F)(F)F)[N+](=O)[O-] + [H] | 105.1
tert-butyl: CC(C)(C)CNC(=O)C(N)[N+](=O)[O-] | CC(C)(C)CNC(=O)C([NH])[N+](=O)[O-] + [H] | 105.0
methyl: CCNC(=O)C(N)[N+](=O)[O-] | CCNC(=O)C([NH])[N+](=O)[O-] + [H] | 104.2
amino: NCNC(=O)C(N)[N+](=O)[O-] | [NH]C(C(=O)NCN)[N+](=O)[O-] + [H] | 104.7
aminomethyl: NCCNC(=O)C(N)[N+](=O)[O-] | [NH]C(C(=O)NCCN)[N+](=O)[O-] + [H] | 103.3
acetoxy: CC(=O)OCNC(=O)C(N)[N+](=O)[O-] | CC(=O)OCNC(=O)C([NH])[N+](=O)[O-] + [H] | 105.3
ethyl: CCCNC(=O)C(N)[N+](=O)[O-] | CCCNC(=O)C([NH])[N+](=O)[O-] + [H] | 104.0
methoxycarbonyl: COC(=O)CNC(=O)C(N)[N+](=O)[O-] | COC(=O)CNC(=O)C([NH])[N+](=O)[O-] + [H] | 103.8
cyano: N#CCNC(=O)C(N)[N+](=O)[O-] | N#CCNC(=O)C([NH])[N+](=O)[O-] + [H] | 107.3
H: CNC(=O)C(N)[N+](=O)[O-] | CNC(=O)C([NH])[N+](=O)[O-] + [H] | 103.2
acetyl: CC(=O)CNC(=O)C(N)[N+](=O)[O-] | CC(=O)CNC(=O)C([NH])[N+](=O)[O-] + [H] | 103.7
vinyl: C=CCNC(=O)C(N)[N+](=O)[O-] | C=CCNC(=O)C([NH])[N+](=O)[O-] + [H] | 104.7